Relaxed molecules, calculated positions (nm). Atoms in no particular order

{"atoms": ["C", "H", "C", "F", "F", "H", "H", "C", "H", "H", "H", "O", "C", "C", "F", "H", "H", "H", "C", "H", "C", "H", "C", "C"],
 "positions": [[-0.0106, -0.0244, 0.0062], [0.1944, 0.0238, -0.0517], [0.0986, 0.0711, -0.0339], [-0.1057, 0.2424, 0.081], [-0.0061, 0.4121, -0.0067], [-0.0921, 0.0488, -0.234], [-0.1042, -0.1785, 0.3053], [0.0943, -0.1569, 0.2058], [-0.1094, 0.0158, -0.0171], [-0.015, 0.0349, 0.2148], [-0.0994, -0.0738, -0.3722], [0.007, -0.1474, -0.0628], [-0.0343, 0.2828, -0.0251], [-0.0281, -0.1507, -0.1939], [-0.1166, 0.2754, -0.1312], [0.1508, -0.2129, 0.1328], [0.1453, -0.1362, 0.2985], [-0.093, -0.2543, 0.1395], [0.0908, 0.2035, -0.045], [-0.0122, -0.25, -0.2336], [-0.0541, -0.1824, 0.2098], [0.1771, 0.2625, -0.072], [-0.0759, -0.0517, -0.2693], [-0.0016, -0.0536, 0.1542]]}

SMILES: C=CO[C@H](/C=C\C(F)(F)F)C1CC1

---

{"atoms": ["H", "H", "H", "H", "B", "H", "C", "C", "H", "H", "C", "O", "H", "C", "H", "C"],
 "positions": [[-0.0525, -0.1215, -0.1277], [0.0692, -0.0187, 0.3063], [0.0692, 0.0694, -0.3335], [0.0264, -0.1084, -0.3583], [-0.0036, 0.0975, -0.0757], [-0.1476, 0.1474, 0.0712], [0.0553, -0.0832, 0.2195], [-0.0481, 0.1011, 0.0753], [0.0159, 0.1675, 0.1335], [0.0363, 0.1987, -0.1251], [-0.0128, -0.0276, -0.1648], [-0.1605, -0.1031, 0.1213], [0.0387, -0.1855, 0.2517], [-0.062, -0.0343, 0.1385], [0.1467, -0.0768, 0.1601], [0.0297, -0.0226, -0.2922]]}

SMILES: C=CBCC(C)=O